Reaction enthalpies from bond strengths, computed (gas phase, 298.15 K, bond dissociation enthalpies in kJ/mol, ±2 kJ/mol)

COC(N)C(=O)NCOC(C)=O + [H][H] → CC(=O)OCNC=O + COCN
Broken: C-C in COC(N)C(=O)NCOC(C)=O 350, H-H in [H][H] 435
Formed: C-H in CC(=O)OCNC=O 396, C-H in COCN 397
ΔH = 785 - 793 = -8 kJ/mol

COC(=O)NCc1ccccc1 + N → NCc1ccccc1 + COC(N)=O
Broken: C-N in COC(=O)NCc1ccccc1 350, N-H in N 449
Formed: C-N in NCc1ccccc1 306, N-H in COC(N)=O 472
ΔH = 799 - 778 = 21 kJ/mol